Calculated bond lengths and angles of CC/C=C\[C@H]1C[C@H]1c1ccc(C)cc1 (isolated molecules, atoms numbered as in the SMILES, hydrogens last):

| bond | length (Å) |
| --- | --- |
| C1-C2 | 1.527 |
| C2-C3 | 1.496 |
| C3=C4 | 1.336 |
| C4-C5 | 1.488 |
| C5-C6 | 1.498 |
| C6-C7 | 1.504 |
| C7-C8 | 1.482 |
| C8:C9 | 1.396 |
| C9:C10 | 1.390 |
| C10:C11 | 1.393 |
| C11-C12 | 1.503 |
| C11:C13 | 1.394 |
| C13:C14 | 1.390 |
| C7-C5 | 1.527 |
| C14:C8 | 1.396 |

| angle | value (degrees) |
| --- | --- |
| C1-C2-C3 | 111.5 |
| C2-C3-C4 | 126.2 |
| C3-C4-C5 | 125.1 |
| C4-C5-C6 | 120.0 |
| C4-C5-C7 | 122.1 |
| C6-C5-C7 | 59.6 |
| C5-C6-C7 | 61.1 |
| C6-C7-C8 | 123.2 |
| C6-C7-C5 | 59.2 |
| C8-C7-C5 | 122.5 |
| C7-C8-C9 | 118.8 |
| C7-C8-C14 | 123.5 |
| C9-C8-C14 | 117.7 |
| C8-C9-C10 | 121.3 |